Calculated tautomeric equilibria (gas phase, 298.15 K, from a machine-learned potential, ±1.7 kJ/mol)

tautomer A	tautomer B	ΔH (A to B) (kJ/mol)	ΔG (A to B) (kJ/mol)
C#CCOC(=O)CCC	C#CCOC(O)=CCC	108.8	107.5
C#CCOC(=O)CCN	C#CCOC(O)=CCN	95.2	98.3
C#CCOC(=O)CCO	C#CCOC(O)=CCO	109.9	109.7
C#CCOC(=O)CN	C#CCOC(O)C=N	85.0	88.6
C#CCOC(=O)CN	C#CCOC(O)=CN	109.2	109.0